**Isomers of C11H12N2O, calculated (isolated molecules, 298.15 K, machine-learned potential, ±3 kJ/mol)**

isomer: relative enthalpy (kJ/mol)
- OCc1cc(Cc2ccccc2)n[nH]1: 148.1
- CN(C)c1cc2cccc(C=O)c2[nH]1: 105.0
- CC(=O)Nc1cc2cccc(C)c2[nH]1: 0.0
- CC(=O)N[C@@H]1C=C(c2ccncc2)C1: 187.4
- NCc1ccc2ccc(CO)cc2n1: 90.2
- C=C[C@@](N)(O)Cc1ccc(C#N)cc1: 148.9